**Bond dissociation enthalpies, calculated (isolated molecules, 298.15 K, some bonds left out, ±0.03 eV)**

C#Cc1cccc2ccc(C3CC3)cc12

| bond | radicals formed | bond dissociation enthalpy (eV) |
| --- | --- | --- |
| C-C | [C]#C + [c]1cccc2ccc(C3CC3)cc12 | 6.102 |
| C-C | C#Cc1cccc2cc[c]cc12 + [CH]1CC1 | 4.906 |
| C-H | [C]#Cc1cccc2ccc(C3CC3)cc12 + hydrogen atom ([H]) | 5.550 |
| C-H | C#Cc1[c]ccc2ccc(C3CC3)cc12 + hydrogen atom ([H]) | 4.936 |
| C-H | C#Cc1c[c]cc2ccc(C3CC3)cc12 + hydrogen atom ([H]) | 4.904 |
| C-H | C#Cc1cc[c]c2ccc(C3CC3)cc12 + hydrogen atom ([H]) | 4.907 |
| C-H | C#Cc1cccc2[c]cc(C3CC3)cc12 + hydrogen atom ([H]) | 4.900 |
| C-H | C#Cc1cccc2c[c]c(C3CC3)cc12 + hydrogen atom ([H]) | 4.862 |
| C-H | C#Cc1cccc2ccc([C]3CC3)cc12 + hydrogen atom ([H]) | 4.190 |
| C-H | C#Cc1cccc2ccc(C3[CH]C3)cc12 + hydrogen atom ([H]) | 4.694 |
| C-H | C#Cc1cccc2ccc(C3CC3)[c]c12 + hydrogen atom ([H]) | 4.917 |

C#Cc1cccc2ccc(C=C)cc12

| bond | radicals formed | bond dissociation enthalpy (eV) |
| --- | --- | --- |
| C-C | [C]#C + C=Cc1ccc2ccc[c]c2c1 | 6.101 |
| C-C | C#Cc1cccc2cc[c]cc12 + vinyl radical ([CH]=C) | 5.059 |
| C-H | [C]#Cc1cccc2ccc(C=C)cc12 + hydrogen atom ([H]) | 5.577 |
| C-H | C#Cc1[c]ccc2ccc(C=C)cc12 + hydrogen atom ([H]) | 4.942 |
| C-H | C#Cc1c[c]cc2ccc(C=C)cc12 + hydrogen atom ([H]) | 4.904 |
| C-H | C#Cc1cc[c]c2ccc(C=C)cc12 + hydrogen atom ([H]) | 4.913 |
| C-H | C#Cc1cccc2[c]cc(C=C)cc12 + hydrogen atom ([H]) | 4.904 |
| C-H | C#Cc1cccc2c[c]c(C=C)cc12 + hydrogen atom ([H]) | 4.869 |
| C-H | C#Cc1cccc2ccc([C]=C)cc12 + hydrogen atom ([H]) | 4.441 |
| C-H | [CH]=Cc1ccc2cccc(C#C)c2c1 + hydrogen atom ([H]) | 4.808 |
| C-H | C#Cc1cccc2ccc(C=C)[c]c12 + hydrogen atom ([H]) | 4.947 |

C#Cc1cccc2ccc(CN)cc12

| bond | radicals formed | bond dissociation enthalpy (eV) |
| --- | --- | --- |
| C-C | [C]#C + NCc1ccc2ccc[c]c2c1 | 6.099 |
| C-C | C#Cc1cccc2cc[c]cc12 + [CH2]N | 4.156 |
| C-N | C#Cc1cccc2ccc([CH2])cc12 + amino radical ([NH2]) | 3.139 |
| C-H | C#Cc1[c]ccc2ccc(CN)cc12 + hydrogen atom ([H]) | 4.938 |
| C-H | C#Cc1c[c]cc2ccc(CN)cc12 + hydrogen atom ([H]) | 4.901 |
| C-H | C#Cc1cc[c]c2ccc(CN)cc12 + hydrogen atom ([H]) | 4.908 |
| C-H | C#Cc1cccc2[c]cc(CN)cc12 + hydrogen atom ([H]) | 4.897 |
| C-H | C#Cc1cccc2c[c]c(CN)cc12 + hydrogen atom ([H]) | 4.888 |
| C-H | C#Cc1cccc2ccc([CH]N)cc12 + hydrogen atom ([H]) | 3.451 |
| N-H | C#Cc1cccc2ccc(C[NH])cc12 + hydrogen atom ([H]) | 4.350 |
| C-H | C#Cc1cccc2ccc(CN)[c]c12 + hydrogen atom ([H]) | 4.931 |

C#Cc1cccc2ccc(N)cc12

| bond | radicals formed | bond dissociation enthalpy (eV) |
| --- | --- | --- |
| C-C | [C]#C + Nc1ccc2ccc[c]c2c1 | 6.112 |
| C-N | C#Cc1cccc2cc[c]cc12 + amino radical ([NH2]) | 4.546 |
| C-H | [C]#Cc1cccc2ccc(N)cc12 + hydrogen atom ([H]) | 5.491 |
| C-H | C#Cc1[c]ccc2ccc(N)cc12 + hydrogen atom ([H]) | 4.931 |
| C-H | C#Cc1c[c]cc2ccc(N)cc12 + hydrogen atom ([H]) | 4.912 |
| C-H | C#Cc1cc[c]c2ccc(N)cc12 + hydrogen atom ([H]) | 4.902 |
| C-H | C#Cc1cccc2[c]cc(N)cc12 + hydrogen atom ([H]) | 4.906 |
| C-H | C#Cc1cccc2c[c]c(N)cc12 + hydrogen atom ([H]) | 4.909 |
| N-H | C#Cc1cccc2ccc([NH])cc12 + hydrogen atom ([H]) | 3.898 |
| C-H | C#Cc1cccc2ccc(N)[c]c12 + hydrogen atom ([H]) | 4.970 |

C#Cc1cccc2ccc(NC(C)=O)cc12

| bond | radicals formed | bond dissociation enthalpy (eV) |
| --- | --- | --- |
| C-C | [C]#C + CC(=O)Nc1ccc2ccc[c]c2c1 | 6.109 |
| C-N | C#Cc1cccc2cc[c]cc12 + CC([NH])=O | 4.772 |
| C-N | C#Cc1cccc2ccc([NH])cc12 + acetyl radical (C[C]=O) | 3.537 |
| C-C | C#Cc1cccc2ccc(N[C]=O)cc12 + methyl radical ([CH3]) | 3.814 |
| C-H | [C]#Cc1cccc2ccc(NC(C)=O)cc12 + hydrogen atom ([H]) | 5.524 |
| C-H | C#Cc1[c]ccc2ccc(NC(C)=O)cc12 + hydrogen atom ([H]) | 4.938 |
| C-H | C#Cc1c[c]cc2ccc(NC(C)=O)cc12 + hydrogen atom ([H]) | 4.910 |
| C-H | C#Cc1cc[c]c2ccc(NC(C)=O)cc12 + hydrogen atom ([H]) | 4.913 |
| C-H | C#Cc1cccc2[c]cc(NC(C)=O)cc12 + hydrogen atom ([H]) | 4.907 |
| C-H | C#Cc1cccc2c[c]c(NC(C)=O)cc12 + hydrogen atom ([H]) | 4.903 |
| N-H | C#Cc1cccc2ccc([N]C(C)=O)cc12 + hydrogen atom ([H]) | 4.117 |
| C-H | C#Cc1cccc2ccc(NC([CH2])=O)cc12 + hydrogen atom ([H]) | 4.244 |
| C-H | C#Cc1cccc2ccc(NC(C)=O)[c]c12 + hydrogen atom ([H]) | 4.957 |

C#Cc1cccc2ccc(O)cc12

| bond | radicals formed | bond dissociation enthalpy (eV) |
| --- | --- | --- |
| C-C | [C]#C + Oc1ccc2ccc[c]c2c1 | 6.114 |
| C-O | C#Cc1cccc2cc[c]cc12 + hydroxyl radical ([OH]) | 4.867 |
| C-H | [C]#Cc1cccc2ccc(O)cc12 + hydrogen atom ([H]) | 5.540 |
| C-H | C#Cc1[c]ccc2ccc(O)cc12 + hydrogen atom ([H]) | 4.938 |
| C-H | C#Cc1c[c]cc2ccc(O)cc12 + hydrogen atom ([H]) | 4.914 |
| C-H | C#Cc1cc[c]c2ccc(O)cc12 + hydrogen atom ([H]) | 4.909 |
| C-H | C#Cc1cccc2[c]cc(O)cc12 + hydrogen atom ([H]) | 4.916 |
| C-H | C#Cc1cccc2c[c]c(O)cc12 + hydrogen atom ([H]) | 4.948 |
| O-H | C#Cc1cccc2ccc([O])cc12 + hydrogen atom ([H]) | 3.729 |
| C-H | C#Cc1cccc2ccc(O)[c]c12 + hydrogen atom ([H]) | 4.976 |

C#Cc1cccc2ccc(OC)cc12

| bond | radicals formed | bond dissociation enthalpy (eV) |
| --- | --- | --- |
| C-C | [C]#C + COc1ccc2ccc[c]c2c1 | 6.118 |
| C-O | C#Cc1cccc2cc[c]cc12 + methoxy radical (C[O]) | 4.477 |
| C-O | C#Cc1cccc2ccc([O])cc12 + methyl radical ([CH3]) | 2.779 |
| C-H | [C]#Cc1cccc2ccc(OC)cc12 + hydrogen atom ([H]) | 5.527 |
| C-H | C#Cc1[c]ccc2ccc(OC)cc12 + hydrogen atom ([H]) | 4.936 |
| C-H | C#Cc1c[c]cc2ccc(OC)cc12 + hydrogen atom ([H]) | 4.912 |
| C-H | C#Cc1cc[c]c2ccc(OC)cc12 + hydrogen atom ([H]) | 4.908 |
| C-H | C#Cc1cccc2[c]cc(OC)cc12 + hydrogen atom ([H]) | 4.912 |
| C-H | C#Cc1cccc2c[c]c(OC)cc12 + hydrogen atom ([H]) | 4.962 |
| C-H | C#Cc1cccc2ccc(O[CH2])cc12 + hydrogen atom ([H]) | 4.257 |
| C-H | C#Cc1cccc2ccc(OC)[c]c12 + hydrogen atom ([H]) | 4.947 |

C#Cc1cccc2ccc(S(C)(=O)=O)cc12

| bond | radicals formed | bond dissociation enthalpy (eV) |
| --- | --- | --- |
| C-C | [C]#C + CS(=O)(=O)c1ccc2ccc[c]c2c1 | 6.100 |
| C-S | C#Cc1cccc2cc[c]cc12 + C[S](=O)=O | 3.600 |
| C-S | C#Cc1cccc2ccc([S](=O)=O)cc12 + methyl radical ([CH3]) | 3.112 |
| C-H | [C]#Cc1cccc2ccc(S(C)(=O)=O)cc12 + hydrogen atom ([H]) | 5.661 |
| C-H | C#Cc1[c]ccc2ccc(S(C)(=O)=O)cc12 + hydrogen atom ([H]) | 4.955 |
| C-H | C#Cc1c[c]cc2ccc(S(C)(=O)=O)cc12 + hydrogen atom ([H]) | 4.908 |
| C-H | C#Cc1cc[c]c2ccc(S(C)(=O)=O)cc12 + hydrogen atom ([H]) | 4.928 |
| C-H | C#Cc1cccc2[c]cc(S(C)(=O)=O)cc12 + hydrogen atom ([H]) | 4.924 |
| C-H | C#Cc1cccc2c[c]c(S(C)(=O)=O)cc12 + hydrogen atom ([H]) | 4.967 |
| C-H | C#Cc1cccc2ccc(S([CH2])(=O)=O)cc12 + hydrogen atom ([H]) | 4.519 |
| C-H | C#Cc1cccc2ccc(S(C)(=O)=O)[c]c12 + hydrogen atom ([H]) | 5.006 |